Conformers (computed, gas phase, atoms numbered as in the SMILES, hydrogens last, ±0.4 kJ/mol)

**CC(=O)N[C@@H]1C[C@@H]2[C@H](CCN2CO)N1**

conformer: shape, energy above the lowest (kJ/mol)
1: C1-C2-N4-C5 -174°; C2-N4-C5-C6 -79°; C10-N11-C12-O13 60°; N11-C12-O13-H30 77°, 0.0
2: C1-C2-N4-C5 -178°; C2-N4-C5-C6 -78°; C10-N11-C12-O13 -69°; N11-C12-O13-H30 -52°, 0.6
3: C1-C2-N4-C5 177°; C2-N4-C5-C6 58°; C10-N11-C12-O13 59°; N11-C12-O13-H30 70°, 7.9
4: C1-C2-N4-C5 177°; C2-N4-C5-C6 61°; C10-N11-C12-O13 -69°; N11-C12-O13-H30 -51°, 10.1
5: C1-C2-N4-C5 172°; C2-N4-C5-C6 46°; C10-N11-C12-O13 59°; N11-C12-O13-H30 71°, 10.5

**CC(=O)N[C@@H]1C[C@H]2[C@@H](CCN2CO)N1**

1: C1-C2-N4-C5 -175°; C2-N4-C5-C6 -70°; C10-N11-C12-O13 175°; N11-C12-O13-H30 -52°, 0.0
2: C1-C2-N4-C5 180°; C2-N4-C5-C6 63°; C10-N11-C12-O13 173°; N11-C12-O13-H30 -50°, 0.7
3: C1-C2-N4-C5 -173°; C2-N4-C5-C6 -71°; C10-N11-C12-O13 -63°; N11-C12-O13-H30 -179°, 1.0
4: C1-C2-N4-C5 -179°; C2-N4-C5-C6 -177°; C10-N11-C12-O13 -63°; N11-C12-O13-H30 175°, 2.5
5: C1-C2-N4-C5 11°; C2-N4-C5-C6 -158°; C10-N11-C12-O13 174°; N11-C12-O13-H30 -54°, 4.9

**CC(=O)N[C@@H]1C[C@@H]2C[C@@]23[C@@H](C(N)=O)CC[C@H]3N1**

1: C1-C2-N4-C5 176°; C2-N4-C5-C6 -174°; C9-C10-C11-N12 27°; C10-C11-N12-H29 174°; hydrogen bond N12-H···N17 2.16 Å, 0.0
2: C1-C2-N4-C5 179°; C2-N4-C5-C6 -175°; C9-C10-C11-N12 26°; C10-C11-N12-H29 5°; hydrogen bond N12-H···N17 2.17 Å, 0.1
3: C1-C2-N4-C5 177°; C2-N4-C5-C6 -81°; C9-C10-C11-N12 27°; C10-C11-N12-H29 176°; hydrogen bond N12-H···N17 2.22 Å, 16.1
4: C1-C2-N4-C5 180°; C2-N4-C5-C6 -85°; C9-C10-C11-N12 26°; C10-C11-N12-H29 2°; hydrogen bond N12-H···N17 2.22 Å, 16.1
5: C1-C2-N4-C5 173°; C2-N4-C5-C6 71°; C9-C10-C11-N12 -130°; C10-C11-N12-H29 -4°; hydrogen bond N17-H···O3 2.26 Å, 21.3